# Calculated conformers (gas phase, atoms numbered as in the SMILES, hydrogens last, ±0.004 eV)

## O=C(Cc1ccc(Cl)cc1)Cc1ccco1

| conformer | shape | ΔE (eV) |
| --- | --- | --- |
| 1 | O1-C2-C3-C4 -112°; C2-C3-C4-C5 -118°; O1-C2-C11-C12 -141°; C2-C11-C12-C13 -120° | 0.000 |
| 2 | O1-C2-C3-C4 -108°; C2-C3-C4-C5 65°; O1-C2-C11-C12 -139°; C2-C11-C12-C13 -119° | 0.002 |
| 3 | O1-C2-C3-C4 93°; C2-C3-C4-C5 128°; O1-C2-C11-C12 -138°; C2-C11-C12-C13 90° | 0.003 |
| 4 | O1-C2-C3-C4 -105°; C2-C3-C4-C5 -108°; O1-C2-C11-C12 -121°; C2-C11-C12-C13 86° | 0.018 |

## O=C(Cc1ccc(F)cc1)CC1CC1

| conformer | shape | ΔE (eV) |
| --- | --- | --- |
| 1 | O1-C2-C3-C4 111°; C2-C3-C4-C5 110°; O1-C2-C11-C12 -52°; C2-C11-C12-C13 -157° | 0.000 |
| 2 | O1-C2-C3-C4 -107°; C2-C3-C4-C5 -121°; O1-C2-C11-C12 -111°; C2-C11-C12-C13 -162° | 0.022 |
| 3 | O1-C2-C3-C4 -113°; C2-C3-C4-C5 53°; O1-C2-C11-C12 -114°; C2-C11-C12-C13 -162° | 0.023 |
| 4 | O1-C2-C3-C4 -117°; C2-C3-C4-C5 -115°; O1-C2-C11-C12 -123°; C2-C11-C12-C13 73° | 0.033 |
| 5 | O1-C2-C3-C4 -114°; C2-C3-C4-C5 -111°; O1-C2-C11-C12 -16°; C2-C11-C12-C13 -158° | 0.037 |

## O=C(Cc1ccc(F)cc1)Cc1ccc(F)cc1

| conformer | shape | ΔE (eV) |
| --- | --- | --- |
| 1 | O1-C2-C3-C4 -125°; C2-C3-C4-C5 66°; O1-C2-C11-C12 85°; C2-C11-C12-C13 -57° | 0.000 |
| 2 | O1-C2-C3-C4 -84°; C2-C3-C4-C5 59°; O1-C2-C11-C12 128°; C2-C11-C12-C13 -69° | 0.002 |
| 3 | O1-C2-C3-C4 -118°; C2-C3-C4-C5 61°; O1-C2-C11-C12 -119°; C2-C11-C12-C13 -115° | 0.021 |
| 4 | O1-C2-C3-C4 -147°; C2-C3-C4-C5 -121°; O1-C2-C11-C12 -136°; C2-C11-C12-C13 -126° | 0.044 |

## O=C(Cc1ccc(F)cc1)Cc1cccs1

| conformer | shape | ΔE (eV) |
| --- | --- | --- |
| 1 | O1-C2-C3-C4 -87°; C2-C3-C4-C5 -120°; O1-C2-C11-C12 134°; C2-C11-C12-C13 104° | 0.000 |
| 2 | O1-C2-C3-C4 -115°; C2-C3-C4-C5 -120°; O1-C2-C11-C12 -130°; C2-C11-C12-C13 -113° | 0.012 |
| 3 | O1-C2-C3-C4 -111°; C2-C3-C4-C5 -116°; O1-C2-C11-C12 -127°; C2-C11-C12-C13 -113° | 0.014 |
| 4 | O1-C2-C3-C4 -106°; C2-C3-C4-C5 66°; O1-C2-C11-C12 -117°; C2-C11-C12-C13 67° | 0.019 |
| 5 | O1-C2-C3-C4 -114°; C2-C3-C4-C5 62°; O1-C2-C11-C12 -114°; C2-C11-C12-C13 64° | 0.020 |

## O=C(Cc1ccc([N+](=O)[O-])cc1)CC1CCC1

| conformer | shape | ΔE (eV) |
| --- | --- | --- |
| 1 | O1-C2-C3-C4 -99°; C2-C3-C4-C5 -114°; C6-C7-N8-O9 -1°; O1-C2-C13-C14 17°; C2-C13-C14-C15 66° | 0.000 |
| 2 | O1-C2-C3-C4 97°; C2-C3-C4-C5 118°; C6-C7-N8-O9 179°; O1-C2-C13-C14 -14°; C2-C13-C14-C15 -174° | 0.000 |
| 3 | O1-C2-C3-C4 100°; C2-C3-C4-C5 120°; C6-C7-N8-O9 -178°; O1-C2-C13-C14 -23°; C2-C13-C14-C15 -69° | 0.001 |
| 4 | O1-C2-C3-C4 -81°; C2-C3-C4-C5 -123°; C6-C7-N8-O9 0°; O1-C2-C13-C14 117°; C2-C13-C14-C15 -167° | 0.006 |
| 5 | O1-C2-C3-C4 -104°; C2-C3-C4-C5 -112°; C6-C7-N8-O9 -180°; O1-C2-C13-C14 -1°; C2-C13-C14-C15 -177° | 0.019 |

## O=C(Cc1ccc([N+](=O)[O-])cc1)C[C@H]1CO1

| conformer | shape | ΔE (eV) |
| --- | --- | --- |
| 1 | O1-C2-C3-C4 -113°; C2-C3-C4-C5 -104°; C6-C7-N8-O9 179°; O1-C2-C13-C14 -113°; C2-C13-C14-C15 -146° | 0.000 |
| 2 | O1-C2-C3-C4 -18°; C2-C3-C4-C5 -80°; C6-C7-N8-O9 -179°; O1-C2-C13-C14 86°; C2-C13-C14-C15 -40° | 0.030 |
| 3 | O1-C2-C3-C4 -23°; C2-C3-C4-C5 -94°; C6-C7-N8-O9 -1°; O1-C2-C13-C14 88°; C2-C13-C14-C15 -39° | 0.031 |
| 4 | O1-C2-C3-C4 -27°; C2-C3-C4-C5 -93°; C6-C7-N8-O9 -1°; O1-C2-C13-C14 89°; C2-C13-C14-C15 -38° | 0.032 |
| 5 | O1-C2-C3-C4 15°; C2-C3-C4-C5 -71°; C6-C7-N8-O9 -3°; O1-C2-C13-C14 -93°; C2-C13-C14-C15 -143° | 0.041 |